Electron affinities of radicals (computed, isolated molecules, 298.15 K, ±2 kJ/mol)

radical	anion	electron affinity (kJ/mol)
[O]N=CC1CNCOC1	[O-]N=CC1CNCOC1	168
ON=CC1C[N]COC1	ON=CC1C[N-]COC1	151
[O]N=CC1COC1Cl	[O-]N=CC1COC1Cl	204
[O]N=CC1COCS1	[O-]N=CC1COCS1	184
[O]N=CC1CSCN1	[O-]N=CC1CSCN1	200
ON=CC1CSC[N]1	ON=CC1CSC[N-]1	216
[O]N=CCC(c1ncc[nH]1)C1CCCCC1	[O-]N=CCC(c1ncc[nH]1)C1CCCCC1	213
ON=CCC(C1=NC=C[N]1)C1CCCCC1	ON=CCC(c1ncc[n-]1)C1CCCCC1	272